# Calculated reaction thermochemistry (gas phase, 298.15 K, ±0.017 to 0.03 eV)

reaction	type	heat of reaction (eV)	ΔG (eV)	log10 K
O=CS + OO (hydrogen peroxide) = O=C(O)S + O (water)	oxidation of the C(=O)-H group with hydrogen peroxide	-3.622	-3.568	60.3
COC(=O)COC(=O)NCC(N)=O + C (methane) = CCNC(=O)OCC(=O)OC + NC=O (formamide)	exchange of groups with methane	0.368	0.239	-4.0
COC(=O)COC(=O)NCC(N)=O + O (water) = COC(=O)COC(=O)NCC(=O)O + N (ammonia)	hydrolysis of the C(=O)-N bond	0.093	0.080	-1.4
O=CC1CCCOCC1 + CO (methanol) = COC(O)C1CCCOCC1	addition of methanol to the carbonyl group	-0.476	0.083	-1.4
O=CC1CCCOCC1 + C#N (hydrogen cyanide) = N#CC(O)C1CCCOCC1	addition of hydrogen cyanide to the carbonyl group	-0.594	-0.110	1.9
ON=Cc1cnns1 + [H][H] (hydrogen) = ONCc1cnns1	hydrogenation of the C=N bond	-0.523	-0.174	2.9
ON=Cc1cnns1 + O[N+](=O)[O-] (nitric acid) = O=[N+]([O-])c1nnsc1C=NO + O (water)	nitration of the aromatic ring with nitric acid	-0.919	-0.857	14.5
O=CCCCCC[N+](=O)[O-] + O (water) = O=[N+]([O-])CCCCCC(O)O	hydration of the carbonyl group	-0.262	0.237	-4.0
O=CCCCCC[N+](=O)[O-] + CN (methylamine) = CN=CCCCCC[N+](=O)[O-] + O (water)	imine formation with methylamine	-0.183	-0.126	2.1
NCCCc1cccc(N)c1 + ClCl (chlorine) = Nc1cccc(CCC(N)Cl)c1 + Cl (hydrogen chloride)	chlorination of a saturated carbon	-1.612	-1.570	26.5
NCCCc1cccc(N)c1 + ClCl (chlorine) = NCCCc1cccc(N)c1Cl + Cl (hydrogen chloride)	chlorination of the aromatic ring	-1.318	-1.297	21.9
COC1OCOO1 + ClCl (chlorine) = COC1(Cl)OCOO1 + Cl (hydrogen chloride)	chlorination of a saturated carbon	-1.255	-1.220	20.6
COC1OCOO1 + ClCl (chlorine) = ClCOC1OCOO1 + Cl (hydrogen chloride)	chlorination of a saturated carbon	-1.329	-1.301	22.0
CC(=O)Oc1ccnc(N(C)C)c1 + O (water) = CC(=O)O (acetic acid) + CN(C)c1cc(O)ccn1	hydrolysis of the C(=O)-O bond	-0.155	-0.209	3.5
CC(=O)Oc1ccnc(N(C)C)c1 + ClCl (chlorine) = CC(=O)Oc1ccnc(N(C)CCl)c1 + Cl (hydrogen chloride)	chlorination of a saturated carbon	-1.426	-1.368	23.1